Geometry and vibrations (calculated, isolated molecules, Å, at the energy minimum)

**Fc1cccc(N[C@H](F)[C@@H]2CSCc3nnccc32)c1, C14H13F2N3S**

33
Fc1cccc(N[C@H](F)[C@@H]2CSCc3nnccc32)c1
F 3.159 -2.115 -3.617
C 3.002 -1.823 -2.314
C 3.839 -2.419 -1.393
C 3.660 -2.081 -0.054
C 2.670 -1.192 0.333
C 1.833 -0.607 -0.624
N 0.828 0.254 -0.196
C -0.088 0.840 -1.069
F 0.508 1.833 -1.882
C -1.267 1.517 -0.363
C -0.857 2.751 0.437
S -0.165 2.367 2.061
C -1.654 1.587 2.704
C -2.204 0.506 1.815
N -2.888 -0.427 2.484
N -3.478 -1.428 1.844
C -3.387 -1.480 0.517
C -2.692 -0.544 -0.237
C -2.058 0.495 0.421
C 2.013 -0.917 -1.973
H 4.600 -3.112 -1.717
H 4.297 -2.525 0.697
H 2.529 -0.952 1.378
H 0.931 0.674 0.715
H -0.452 0.094 -1.777
H -1.906 1.873 -1.177
H -0.104 3.313 -0.112
H -1.720 3.400 0.586
H -2.412 2.358 2.858
H -1.419 1.155 3.673
H -3.897 -2.312 0.054
H -2.656 -0.633 -1.314
H 1.435 -0.451 -2.756

Vibrational wavenumbers, cm⁻¹: 25, 30, 53, 68, 88, 105, 141, 168, 230, 232, 240, 284, 298, 321, 334, 381, 400, 439, 452, 465, 510, 523, 527, 551, 604, 623, 629, 634, 690, 694, 727, 760, 763, 780, 788, 823, 854, 862, 877, 878, 896, 913, 953, 981, 990, 998, 1005, 1021, 1071, 1089, 1106, 1127, 1153, 1172, 1176, 1198, 1211, 1223, 1244, 1258, 1273, 1282, 1298, 1323, 1341, 1353, 1360, 1383, 1393, 1406, 1458, 1473, 1477, 1492, 1525, 1573, 1594, 1620, 1650, 1669, 3038, 3045, 3057, 3070, 3132, 3133, 3180, 3183, 3202, 3203, 3221, 3227, 3558
Zero-point energy: 158.4 kcal/mol
Entropy at 298.15 K (vibrations below 60 cm^-1 counted as 60): 547.9 J/(mol K)
Rotational constants (GHz): 0.506, 0.187, 0.173

**C#CCC=C=CCF, C7H7F**

15
C#CCC=C=CCF
C -2.798 -2.269 0.508
C -2.315 -1.309 -0.036
C -1.706 -0.162 -0.710
C -0.249 -0.408 -1.027
C 0.707 0.398 -0.651
C 1.662 1.199 -0.252
C 2.378 1.006 1.046
F 2.204 2.128 1.849
H -3.230 -3.110 0.992
H -2.250 0.031 -1.636
H -1.800 0.726 -0.087
H -0.009 -1.297 -1.597
H 1.969 2.033 -0.871
H 3.450 0.892 0.891
H 1.988 0.143 1.581

Vibrational wavenumbers, cm⁻¹: 33, 66, 122, 166, 192, 253, 324, 413, 468, 556, 561, 646, 658, 748, 864, 921, 953, 976, 1041, 1047, 1109, 1156, 1224, 1264, 1294, 1339, 1402, 1472, 1476, 1516, 2033, 2178, 3046, 3064, 3102, 3127, 3164, 3164, 3465
Zero-point energy: 72.3 kcal/mol
Entropy at 298.15 K (vibrations below 60 cm^-1 counted as 60): 391.0 J/(mol K)
Rotational constants (GHz): 4.551, 0.751, 0.692

**O=C(/C=C/C(F)(F)F)CCCO, C7H9F3O2**

21
O=C(/C=C/C(F)(F)F)CCCO
O 0.796 -0.037 1.352
C 0.531 -0.105 0.171
C 0.900 1.002 -0.766
C 1.470 2.108 -0.299
C 1.858 3.259 -1.164
F 3.168 3.513 -1.059
F 1.212 4.371 -0.794
F 1.592 3.053 -2.455
C -0.165 -1.288 -0.451
C -0.631 -2.327 0.554
C -1.799 -1.847 1.389
O -2.875 -1.563 0.499
H 0.686 0.884 -1.820
H 1.677 2.220 0.757
H 0.536 -1.721 -1.171
H -1.006 -0.918 -1.042
H -0.936 -3.227 0.019
H 0.189 -2.592 1.220
H -1.518 -0.955 1.951
H -2.084 -2.627 2.099
H -3.603 -1.204 1.008

Vibrational wavenumbers, cm⁻¹: 20, 32, 61, 93, 104, 129, 169, 215, 256, 266, 280, 363, 390, 450, 483, 526, 574, 592, 636, 702, 804, 846, 875, 896, 931, 960, 1004, 1059, 1077, 1097, 1129, 1175, 1186, 1190, 1243, 1273, 1296, 1320, 1332, 1337, 1392, 1413, 1450, 1458, 1476, 1537, 1712, 1765, 3027, 3030, 3058, 3074, 3080, 3112, 3197, 3202, 3864
Zero-point energy: 99.0 kcal/mol
Entropy at 298.15 K (vibrations below 60 cm^-1 counted as 60): 473.9 J/(mol K)
Rotational constants (GHz): 2.232, 0.317, 0.310

**CC(=O)N[C@H]1N[C@]2(Cc3cnccn3)CC[C@@H]2C[C@H]1C(C)C, C17H26N4O**

48
CC(=O)N[C@H]1N[C@]2(Cc3cnccn3)CC[C@@H]2C[C@H]1C(C)C
C 2.792 0.417 1.702
C 1.403 0.450 2.287
O 1.177 0.126 3.442
N 0.395 0.876 1.470
C 0.441 1.010 0.017
N 0.421 -0.222 -0.752
C -0.735 -1.094 -0.589
C -0.653 -2.062 0.602
C 0.404 -3.106 0.402
C 0.070 -4.442 0.163
N 0.978 -5.394 -0.033
C 2.252 -5.001 0.009
C 2.600 -3.677 0.233
N 1.687 -2.724 0.429
C -1.067 -1.741 -1.956
C -1.973 -0.529 -2.262
C -2.029 -0.251 -0.743
C -2.042 1.177 -0.228
C -0.714 1.907 -0.443
C -0.702 3.296 0.211
C 0.666 3.965 0.106
C -1.760 4.203 -0.412
H 3.493 0.263 2.516
H 3.034 1.339 1.177
H 2.870 -0.416 1.004
H -0.509 0.831 1.914
H 1.383 1.492 -0.233
H 1.268 -0.754 -0.590
H -0.448 -1.520 1.526
H -1.619 -2.559 0.709
H -0.969 -4.745 0.135
H 3.009 -5.758 -0.140
H 3.639 -3.373 0.260
H -1.652 -2.654 -1.830
H -0.223 -1.931 -2.615
H -1.429 0.248 -2.794
H -2.919 -0.720 -2.763
H -2.861 -0.811 -0.312
H -2.850 1.719 -0.723
H -2.290 1.185 0.839
H -0.560 2.041 -1.519
H -0.937 3.175 1.272
H 0.990 4.019 -0.936
H 1.426 3.433 0.676
H 0.619 4.983 0.492
H -2.769 3.819 -0.274
H -1.584 4.316 -1.484
H -1.721 5.195 0.038

Vibrational wavenumbers, cm⁻¹: 30, 31, 41, 54, 63, 82, 89, 100, 145, 159, 172, 187, 199, 212, 228, 251, 258, 270, 316, 349, 354, 390, 403, 416, 435, 435, 461, 487, 489, 544, 555, 599, 612, 619, 639, 645, 666, 717, 725, 770, 781, 801, 844, 848, 873, 882, 895, 902, 905, 929, 954, 958, 966, 976, 980, 990, 1021, 1025, 1037, 1040, 1061, 1065, 1079, 1089, 1118, 1123, 1137, 1149, 1174, 1182, 1190, 1192, 1201, 1205, 1218, 1233, 1260, 1263, 1271, 1284, 1302, 1312, 1318, 1329, 1341, 1349, 1357, 1364, 1372, 1382, 1400, 1404, 1411, 1421, 1423, 1436, 1466, 1472, 1480, 1486, 1492, 1494, 1500, 1502, 1506, 1510, 1511, 1524, 1536, 1577, 1625, 1742, 3002, 3018, 3026, 3029, 3036, 3046, 3049, 3049, 3054, 3073, 3076, 3098, 3104, 3105, 3106, 3117, 3120, 3123, 3125, 3137, 3168, 3171, 3175, 3195, 3515, 3596
Zero-point energy: 263.0 kcal/mol
Entropy at 298.15 K (vibrations below 60 cm^-1 counted as 60): 628.5 J/(mol K)
Rotational constants (GHz): 0.480, 0.201, 0.159